Reaction enthalpies from bond strengths (computed, isolated molecules, 298.15 K, bond dissociation enthalpies in kcal/mol, from a machine-learned potential, ±0.5 kcal/mol)

Cc1cocc1C#N + O -> CO + N#Cc1ccoc1
Broken: C-C in Cc1cocc1C#N 113.4, O-H in O 118.6
Formed: C-O in CO 91.8, C-H in N#Cc1ccoc1 121.7
ΔH = 232.0 - 213.5 = 18.5 kcal/mol

C=CCc1cc(CC=C)on1 + ClCl -> Cl + C=CCc1noc(CC=C)c1Cl
Broken: H-C in C=CCc1cc(CC=C)on1 121.5, Cl-Cl in ClCl 57.8
Formed: H-Cl in Cl 103.0, C-Cl in C=CCc1noc(CC=C)c1Cl 101.9
ΔH = 179.3 - 204.9 = -25.6 kcal/mol